# Computed bonds broken and formed (isolated molecules, 298.15 K, bond dissociation enthalpies in kcal/mol, ±0.5 kcal/mol)

COC(=O)N1CCC(O)CC1 + O (water) → OO (hydrogen peroxide) + COC(=O)N1CCCCC1; broken O-C in COC(=O)N1CCC(O)CC1 95.4, O-H in O (water) 118.6; formed O-O in OO (hydrogen peroxide) 50.1, C-H in COC(=O)N1CCCCC1 99.0; ΔH 214.0 - 149.1 = 64.9 kcal/mol

FC(F)(F)OC1CCC1Oc1ccccc1 + Cl (hydrogen chloride) → FC(F)(F)OC1CCC1Oc1ccccc1Cl + [H][H] (hydrogen); broken C-H in FC(F)(F)OC1CCC1Oc1ccccc1 113.2, Cl-H in Cl (hydrogen chloride) 103.0; formed C-Cl in FC(F)(F)OC1CCC1Oc1ccccc1Cl 94.6, H-H in [H][H] (hydrogen) 104.1; ΔH 216.2 - 198.7 = 17.5 kcal/mol

ON1CCN(Br)CC1 + N (ammonia) → NN1CCN(O)CC1 + Br (hydrogen bromide); broken N-Br in ON1CCN(Br)CC1 47.4, N-H in N (ammonia) 107.2; formed N-N in NN1CCN(O)CC1 63.8, Br-H in Br (hydrogen bromide) 87.2; ΔH 154.6 - 151.0 = 3.6 kcal/mol

COCC(=O)c1cccc(C)c1 + [H][H] (hydrogen) → COC (dimethyl ether) + Cc1cccc(C=O)c1; broken C-C in COCC(=O)c1cccc(C)c1 78.2, H-H in [H][H] (hydrogen) 104.1; formed C-H in COC (dimethyl ether) 96.1, C-H in Cc1cccc(C=O)c1 90.8; ΔH 182.3 - 186.9 = -4.6 kcal/mol